Conformers (computed, gas phase, atoms numbered as in the SMILES, hydrogens last, ±0.4 kJ/mol)

**CSc1ccccc1Cc1ccccc1**

conformer: shape, relative energy (kJ/mol)
1: C1-S2-C3-C4 83°; C7-C8-C9-C10 -106°; C8-C9-C10-C11 48°, 0.0
2: C1-S2-C3-C4 6°; C7-C8-C9-C10 104°; C8-C9-C10-C11 148°, 1.0
3: C1-S2-C3-C4 -8°; C7-C8-C9-C10 -106°; C8-C9-C10-C11 -135°, 1.0

**CCO[C@]1([C@@](C)(NC(=O)C2CCCC2)Nc2ccccc2)CS1**

1: C1-C2-O3-C4 171°; C2-O3-C4-C5 168°; O3-C4-C5-C6 -165°; C4-C5-N7-C8 -52°; C5-N7-C8-O9 -14°, 0.0
2: C1-C2-O3-C4 175°; C2-O3-C4-C5 164°; O3-C4-C5-C6 42°; C4-C5-N7-C8 172°; C5-N7-C8-O9 -6°; hydrogen bond N15-H···O9 2.02 Å, 4.6
3: C1-C2-O3-C4 163°; C2-O3-C4-C5 -95°; O3-C4-C5-C6 -62°; C4-C5-N7-C8 -95°; C5-N7-C8-O9 5°, 7.3
4: C1-C2-O3-C4 166°; C2-O3-C4-C5 -95°; O3-C4-C5-C6 50°; C4-C5-N7-C8 172°; C5-N7-C8-O9 -9°; hydrogen bond N15-H···O9 2.09 Å, 16.8

**NC(=O)N1CCCOC1**

1: H10-N1-C2-O3 -142°; N1-C2-N4-C5 -154°, 0.0
2: H10-N1-C2-O3 -143°; N1-C2-N4-C5 -155°, 18.7
3: H10-N1-C2-O3 149°; N1-C2-N4-C5 9°, 20.0
4: H10-N1-C2-O3 -147°; N1-C2-N4-C5 15°, 25.7